Electron affinities of radicals, computed (gas phase, 298.15 K, ±2 kJ/mol)

| radical | anion | electron affinity (kJ/mol) |
| --- | --- | --- |
| N#C[CH]C=CC=N | N#C[CH-]C=CC=N | 231 |
| N#C[CH]C=CC=NCC#N | N#C[CH-]C=CC=NCC#N | 273 |
| N#C[CH]N=CC=CCC#N | N#C[CH-]N=CC=CCC#N | 230 |